A relaxed molecule: calculated positions (Å); atoms in the order of the SMILES, hydrogens last

C1: at (2.21, 4.14, 0.72)
C2: at (1.66, 2.75, 0.94)
O3: at (1.21, 2.36, 2.00)
N4: at (1.71, 1.94, -0.18)
C5: at (1.26, 0.63, -0.16)
C6: at (1.30, -0.18, -1.22)
C7: at (0.85, -1.62, -1.15)
C8: at (2.09, -2.50, -1.19)
O9: at (2.66, -2.77, -2.21)
O10: at (0.19, -1.94, 0.06)
C11: at (-1.13, -1.62, 0.19)
C12: at (-1.75, -2.09, 1.34)
C13: at (-3.09, -1.82, 1.57)
C14: at (-3.82, -1.08, 0.64)
C15: at (-3.20, -0.61, -0.50)
C16: at (-1.85, -0.87, -0.74)
H17: at (2.05, 4.72, 1.62)
H18: at (1.71, 4.62, -0.12)
H19: at (3.27, 4.09, 0.50)
H20: at (2.10, 2.32, -1.02)
H21: at (0.86, 0.32, 0.80)
H22: at (1.72, 0.14, -2.16)
H23: at (0.23, -1.87, -2.01)
H24: at (2.44, -2.83, -0.19)
H25: at (-1.16, -2.66, 2.05)
H26: at (-3.56, -2.19, 2.46)
H27: at (-4.87, -0.87, 0.82)
H28: at (-3.76, -0.03, -1.23)
H29: at (-1.37, -0.47, -1.62)

Bonds of each atom but hydrogen, with their lengths:
C1: C2 1.51, H17 1.08, H18 1.09, H19 1.08
C2: C1 1.51, O3 1.22, N4 1.38
O3: C2 1.22
N4: C2 1.38, C5 1.39, H20 1.00
C5: N4 1.39, C6 1.33, H21 1.09
C6: C5 1.33, C7 1.51, H22 1.08
C7: C6 1.51, C8 1.52, O10 1.41, H23 1.09
C8: C7 1.52, O9 1.20, H24 1.11
O9: C8 1.20
O10: C7 1.41, C11 1.36
C11: O10 1.36, C12 1.39, C16 1.39
C12: C11 1.39, C13 1.39, H25 1.08
C13: C12 1.39, C14 1.39, H26 1.07
C14: C13 1.39, C15 1.38, H27 1.09
C15: C14 1.38, C16 1.40, H28 1.09
C16: C11 1.39, C15 1.40, H29 1.08

Double bonds: C2=O3, C5=C6, C8=O9
Aromatic bonds: C11:C12, C11:C16, C12:C13, C13:C14, C14:C15, C15:C16

C7 [C@@H]: H23, C8, O10 clockwise seen from C6
C5=C6 E: N4 and C7 on opposite sides

SMILES: CC(=O)N/C=C/[C@@H](C=O)Oc1ccccc1